**Reaction enthalpies from bond strengths (computed, isolated molecules, 298.15 K, bond dissociation enthalpies in kJ/mol, ±2 kJ/mol)**

COCCC(C#N)CCO + ClCl → COCCC(C#N)CC(O)Cl + Cl; broken C-H in COCCC(C#N)CCO 385.4, Cl-Cl in ClCl 242.0; formed C-Cl in COCCC(C#N)CC(O)Cl 334.7, H-Cl in Cl 431.1; ΔH 627.4 - 765.8 = -138.4 kJ/mol